Vibrations of CC(=O)CC(=O)/C=C\[C@H](O)c1ccco1, C11H12O4, computed (gas phase, harmonic):

Harmonic vibrations (cm^-1): 20, 32, 44, 57, 86, 92, 116, 120, 189, 219, 238, 278, 330, 363, 429, 448, 473, 506, 569, 587, 609, 614, 643, 717, 744, 766, 808, 825, 837, 883, 885, 898, 904, 964, 999, 1020, 1025, 1039, 1042, 1095, 1118, 1122, 1174, 1175, 1233, 1239, 1244, 1265, 1283, 1331, 1342, 1397, 1409, 1433, 1444, 1452, 1473, 1489, 1556, 1657, 1660, 1728, 1784, 2999, 3040, 3044, 3103, 3120, 3166, 3168, 3186, 3262, 3283, 3294, 3745
Zero-point energy: 555.9 kJ/mol
Entropy at 298.15 K (vibrations below 60 cm^-1 counted as 60): 519.4 J/(mol K)
Rotational constants (GHz): 1.904, 0.225, 0.221